Calculated electron affinities of radicals (isolated molecules, 298.15 K, from a machine-learned potential, ±3 kJ/mol)

{"radical": "[O]C(C=CC1CO1)c1ccc([N+](=O)[O-])cc1", "anion": "O=[N+]([O-])c1ccc(C([O-])C=CC2CO2)cc1", "electron_affinity_kj_per_mol": 293.7}